Relaxed molecules: calculated positions (Å); atoms in the order of the SMILES, hydrogens last

| atom | x (Å) | y (Å) | z (Å) |
| --- | --- | --- | --- |
| N1 | -1.953 | 0.426 | -1.253 |
| C2 | -2.119 | 0.201 | 0.130 |
| F3 | -2.264 | -1.175 | 0.429 |
| C4 | -0.946 | 0.719 | 0.945 |
| C5 | 0.376 | 0.191 | 0.464 |
| C6 | 1.206 | 0.959 | -0.347 |
| C7 | 2.410 | 0.424 | -0.791 |
| N8 | 2.833 | -0.804 | -0.485 |
| C9 | 2.030 | -1.537 | 0.292 |
| C10 | 0.810 | -1.093 | 0.785 |
| H11 | -2.739 | 0.085 | -1.784 |
| H12 | -1.105 | 0.003 | -1.601 |
| H13 | -3.048 | 0.659 | 0.461 |
| H14 | -1.112 | 0.432 | 1.982 |
| H15 | -0.955 | 1.806 | 0.886 |
| H16 | 0.921 | 1.963 | -0.632 |
| H17 | 3.067 | 1.011 | -1.419 |
| H18 | 2.383 | -2.532 | 0.533 |
| H19 | 0.204 | -1.740 | 1.403 |

Bonds of each atom but hydrogen, with their lengths:
N1: C2 1.411, H11 1.008, H12 1.010
C2: N1 1.411, F3 1.416, C4 1.519, H13 1.087
F3: C2 1.416
C4: C2 1.519, C5 1.503, H14 1.089, H15 1.089
C5: C4 1.503, C6 1.392, C10 1.393
C6: C5 1.392, C7 1.390, H16 1.082
C7: C6 1.390, N8 1.334, H17 1.082
N8: C7 1.334, C9 1.336
C9: N8 1.336, C10 1.389, H18 1.083
C10: C5 1.393, C9 1.389, H19 1.081

Aromatic bonds: C5:C6, C5:C10, C6:C7, C7:N8, N8:C9, C9:C10

SMILES: N[C@@H](F)Cc1ccncc1


| atom | x (Å) | y (Å) | z (Å) |
| --- | --- | --- | --- |
| C1 | -0.991 | 2.047 | 3.736 |
| C2 | -0.501 | 2.113 | 2.500 |
| C3 | 0.696 | 1.352 | 2.025 |
| C4 | 0.422 | 0.406 | 0.888 |
| C5 | -0.791 | 0.089 | 0.441 |
| C6 | -1.076 | -0.863 | -0.687 |
| C7 | -2.042 | -0.266 | -1.700 |
| O8 | -2.463 | 0.862 | -1.661 |
| C9 | 0.129 | -1.351 | -1.437 |
| C10 | 0.860 | -0.672 | -2.373 |
| C11 | 1.961 | -1.422 | -2.867 |
| C12 | 2.045 | -2.660 | -2.294 |
| S13 | 0.790 | -2.913 | -1.162 |
| H14 | -0.535 | 1.411 | 4.484 |
| H15 | -1.854 | 2.624 | 4.033 |
| H16 | -0.984 | 2.753 | 1.769 |
| H17 | 1.133 | 0.797 | 2.859 |
| H18 | 1.465 | 2.058 | 1.698 |
| H19 | 1.294 | -0.033 | 0.415 |
| H20 | -1.668 | 0.525 | 0.904 |
| H21 | -1.604 | -1.739 | -0.287 |
| H22 | -2.336 | -0.957 | -2.509 |
| H23 | 0.621 | 0.334 | -2.688 |
| H24 | 2.656 | -1.064 | -3.611 |
| H25 | 2.773 | -3.432 | -2.479 |

Bonds of each atom but hydrogen, with their lengths:
C1: C2 1.331, H14 1.083, H15 1.080
C2: C1 1.331, C3 1.496, H16 1.085
C3: C2 1.496, C4 1.504, H17 1.093, H18 1.094
C4: C3 1.504, C5 1.331, H19 1.085
C5: C4 1.331, C6 1.503, H20 1.083
C6: C5 1.503, C7 1.522, C9 1.501, H21 1.098
C7: C6 1.522, O8 1.205, H22 1.104
O8: C7 1.205
C9: C6 1.501, C10 1.368, S13 1.718
C10: C9 1.368, C11 1.421, H23 1.081
C11: C10 1.421, C12 1.367, H24 1.079
C12: C11 1.367, S13 1.709, H25 1.077
S13: C9 1.718, C12 1.709

Double bonds: C1=C2, C4=C5, C7=O8
Aromatic bonds: C9:C10, C9:S13, C10:C11, C11:C12, C12:S13

SMILES: C=CC/C=C/[C@@H](C=O)c1cccs1


| atom | x (Å) | y (Å) | z (Å) |
| --- | --- | --- | --- |
| C1 | 2.900 | 2.718 | 0.604 |
| C2 | 1.662 | 1.870 | 0.664 |
| C3 | 0.482 | 2.270 | 0.043 |
| C4 | -0.669 | 1.490 | 0.122 |
| C5 | -0.670 | 0.291 | 0.827 |
| C6 | -1.895 | -0.584 | 0.900 |
| C7 | -1.652 | -1.908 | 0.193 |
| O8 | -1.608 | -2.953 | 0.811 |
| C9 | -1.458 | -1.793 | -1.261 |
| C10 | -1.265 | -2.799 | -2.123 |
| O11 | -1.112 | -2.557 | -3.437 |
| Br12 | -1.184 | -4.617 | -1.668 |
| C13 | 0.513 | -0.116 | 1.448 |
| C14 | 1.657 | 0.663 | 1.368 |
| H15 | 2.840 | 3.443 | -0.204 |
| H16 | 3.040 | 3.267 | 1.536 |
| H17 | 3.786 | 2.105 | 0.448 |
| H18 | 0.461 | 3.198 | -0.513 |
| H19 | -1.575 | 1.822 | -0.370 |
| H20 | -2.156 | -0.813 | 1.931 |
| H21 | -2.739 | -0.078 | 0.428 |
| H22 | -1.467 | -0.802 | -1.696 |
| H23 | -0.987 | -3.392 | -3.897 |
| H24 | 0.533 | -1.052 | 1.991 |
| H25 | 2.566 | 0.330 | 1.855 |

Bonds of each atom but hydrogen, with their lengths:
C1: C2 1.502, H15 1.087, H16 1.091, H17 1.089
C2: C1 1.502, C3 1.392, C14 1.397
C3: C2 1.392, C4 1.393, H18 1.082
C4: C3 1.393, C5 1.391, H19 1.083
C5: C4 1.391, C6 1.507, C13 1.397
C6: C5 1.507, C7 1.520, H20 1.088, H21 1.091
C7: C6 1.520, O8 1.215, C9 1.471
O8: C7 1.215
C9: C7 1.471, C10 1.339, H22 1.082
C10: C9 1.339, O11 1.345, Br12 1.876
O11: C10 1.345, H23 0.961
Br12: C10 1.876
C13: C5 1.397, C14 1.386, H24 1.082
C14: C2 1.397, C13 1.386, H25 1.084

Double bonds: C7=O8, C9=C10
Aromatic bonds: C2:C3, C2:C14, C3:C4, C4:C5, C5:C13, C13:C14

SMILES: Cc1ccc(CC(=O)/C=C(/O)Br)cc1


| atom | x (Å) | y (Å) | z (Å) |
| --- | --- | --- | --- |
| C1 | 3.416 | 1.393 | 0.684 |
| O2 | 2.364 | 0.638 | 0.079 |
| C3 | 1.166 | 0.850 | 0.626 |
| O4 | 0.961 | 1.604 | 1.541 |
| C5 | 0.085 | 0.025 | -0.037 |
| N6 | 0.441 | -0.773 | -1.036 |
| C7 | -0.563 | -1.481 | -1.575 |
| C8 | -1.864 | -1.398 | -1.137 |
| C9 | -2.113 | -0.516 | -0.073 |
| N10 | -3.365 | -0.316 | 0.422 |
| N11 | -1.130 | 0.195 | 0.478 |
| H12 | 4.315 | 1.123 | 0.143 |
| H13 | 3.508 | 1.136 | 1.737 |
| H14 | 3.217 | 2.458 | 0.597 |
| H15 | -0.297 | -2.140 | -2.392 |
| H16 | -2.653 | -1.977 | -1.593 |
| H17 | -3.416 | 0.182 | 1.293 |
| H18 | -4.072 | -1.002 | 0.244 |

Bonds of each atom but hydrogen, with their lengths:
C1: O2 1.429, H12 1.083, H13 1.088, H14 1.087
O2: C1 1.429, C3 1.334
C3: O2 1.334, O4 1.203, C5 1.513
O4: C3 1.203
C5: C3 1.513, N6 1.327, N11 1.331
N6: C5 1.327, C7 1.342
C7: N6 1.342, C8 1.375, H15 1.083
C8: C7 1.375, C9 1.404, H16 1.080
C9: C8 1.404, N10 1.361, N11 1.332
N10: C9 1.361, H17 1.005, H18 1.001
N11: C5 1.331, C9 1.332

Double bond: C3=O4
Aromatic bonds: C5:N6, C5:N11, N6:C7, C7:C8, C8:C9, C9:N11

SMILES: COC(=O)c1nccc(N)n1


| atom | x (Å) | y (Å) | z (Å) |
| --- | --- | --- | --- |
| C1 | 0.585 | -3.150 | -0.810 |
| C2 | 1.365 | -2.424 | 0.270 |
| C3 | 0.843 | -1.067 | 0.600 |
| N4 | -0.153 | -0.553 | -0.001 |
| C5 | -0.582 | 0.711 | 0.451 |
| O6 | -0.857 | 0.926 | 1.613 |
| C7 | -0.720 | 1.739 | -0.640 |
| C8 | -1.257 | 3.058 | -0.119 |
| O9 | -0.397 | 3.640 | 0.841 |
| H10 | 1.013 | -4.134 | -0.990 |
| H11 | -0.456 | -3.272 | -0.517 |
| H12 | 0.598 | -2.588 | -1.741 |
| H13 | 2.417 | -2.315 | -0.008 |
| H14 | 1.374 | -2.998 | 1.202 |
| H15 | 1.355 | -0.517 | 1.395 |
| H16 | -1.369 | 1.323 | -1.413 |
| H17 | 0.263 | 1.876 | -1.097 |
| H18 | -1.336 | 3.771 | -0.938 |
| H19 | -2.256 | 2.909 | 0.297 |
| H20 | -0.428 | 3.059 | 1.606 |

Bonds of each atom but hydrogen, with their lengths:
C1: C2 1.517, H10 1.088, H11 1.088, H12 1.088
C2: C1 1.517, C3 1.491, H13 1.094, H14 1.095
C3: C2 1.491, N4 1.272, H15 1.094
N4: C3 1.272, C5 1.409
C5: N4 1.409, O6 1.213, C7 1.505
O6: C5 1.213
C7: C5 1.505, C8 1.516, H16 1.092, H17 1.093
C8: C7 1.516, O9 1.414, H18 1.089, H19 1.092
O9: C8 1.414, H20 0.961

Double bonds: C3=N4, C5=O6

SMILES: CC/C=N/C(=O)CCO


| atom | x (Å) | y (Å) | z (Å) |
| --- | --- | --- | --- |
| C1 | 0.496 | -3.581 | -1.339 |
| C2 | 1.199 | -2.667 | -0.986 |
| C3 | 2.007 | -1.526 | -0.560 |
| C4 | 1.199 | -0.228 | -0.539 |
| C5 | 0.024 | -0.282 | 0.451 |
| C6 | 0.520 | -0.448 | 1.821 |
| N7 | 0.949 | -0.570 | 2.887 |
| C8 | -0.831 | 0.938 | 0.376 |
| C9 | -1.131 | 1.931 | 1.248 |
| C10 | -2.020 | 2.815 | 0.550 |
| C11 | -2.182 | 2.286 | -0.684 |
| O12 | -1.463 | 1.135 | -0.812 |
| H13 | -0.108 | -4.395 | -1.651 |
| H14 | 2.421 | -1.725 | 0.430 |
| H15 | 2.852 | -1.412 | -1.240 |
| H16 | 0.790 | -0.030 | -1.528 |
| H17 | 1.850 | 0.604 | -0.269 |
| H18 | -0.583 | -1.161 | 0.213 |
| H19 | -0.771 | 2.015 | 2.258 |
| H20 | -2.471 | 3.716 | 0.923 |
| H21 | -2.746 | 2.582 | -1.549 |

Bonds of each atom but hydrogen, with their lengths:
C1: C2 1.206, H13 1.061
C2: C1 1.206, C3 1.462
C3: C2 1.462, C4 1.529, H14 1.091, H15 1.091
C4: C3 1.529, C5 1.537, H16 1.088, H17 1.090
C5: C4 1.537, C6 1.466, C8 1.492, H18 1.094
C6: C5 1.466, N7 1.156
N7: C6 1.156
C8: C5 1.492, C9 1.355, O12 1.360
C9: C8 1.355, C10 1.435, H19 1.076
C10: C9 1.435, C11 1.352, H20 1.074
C11: C10 1.352, O12 1.363, H21 1.074
O12: C8 1.360, C11 1.363

Triple bonds: C1#C2, C6#N7
Aromatic bonds: C8:C9, C8:O12, C9:C10, C10:C11, C11:O12

SMILES: C#CCC[C@@H](C#N)c1ccco1


| atom | x (Å) | y (Å) | z (Å) |
| --- | --- | --- | --- |
| C1 | -1.989 | -1.087 | -0.948 |
| C2 | -0.494 | -1.045 | -0.633 |
| C3 | 0.273 | -1.577 | -1.843 |
| C4 | -0.206 | -1.932 | 0.578 |
| C5 | -0.054 | 0.409 | -0.367 |
| C6 | 1.455 | 0.685 | -0.332 |
| C7 | 1.589 | 1.976 | 0.482 |
| C8 | 0.587 | 1.767 | 1.611 |
| S9 | 0.061 | 3.275 | 2.446 |
| C10 | -0.562 | 1.016 | 0.942 |
| O11 | -1.678 | 0.939 | 1.391 |
| H12 | -2.297 | -2.113 | -1.150 |
| H13 | -2.578 | -0.701 | -0.119 |
| H14 | -2.210 | -0.489 | -1.833 |
| H15 | -0.086 | -2.575 | -2.100 |
| H16 | 0.124 | -0.933 | -2.712 |
| H17 | 1.343 | -1.645 | -1.649 |
| H18 | -0.468 | -2.965 | 0.351 |
| H19 | -0.796 | -1.622 | 1.442 |
| H20 | 0.849 | -1.912 | 0.853 |
| H21 | -0.493 | 1.039 | -1.151 |
| H22 | 1.884 | 0.776 | -1.326 |
| H23 | 1.976 | -0.127 | 0.181 |
| H24 | 2.600 | 2.154 | 0.840 |
| H25 | 1.283 | 2.836 | -0.118 |
| H26 | 1.012 | 1.071 | 2.341 |
| H27 | -1.125 | 2.776 | 2.823 |

Bonds of each atom but hydrogen, with their lengths:
C1: C2 1.528, H12 1.090, H13 1.088, H14 1.091
C2: C1 1.528, C3 1.528, C4 1.528, C5 1.542
C3: C2 1.528, H15 1.091, H16 1.092, H17 1.090
C4: C2 1.528, H18 1.090, H19 1.091, H20 1.090
C5: C2 1.542, C6 1.534, C10 1.530, H21 1.097
C6: C5 1.534, C7 1.532, H22 1.086, H23 1.093
C7: C6 1.532, C8 1.524, H24 1.087, H25 1.092
C8: C7 1.524, S9 1.802, C10 1.527, H26 1.095
S9: C8 1.802, H27 1.341
C10: C5 1.530, C8 1.527, O11 1.205
O11: C10 1.205

Double bond: C10=O11

SMILES: CC(C)(C)[C@@H]1CC[C@@H](S)C1=O


| atom | x (Å) | y (Å) | z (Å) |
| --- | --- | --- | --- |
| C1 | -3.323 | 1.822 | 5.433 |
| C2 | -2.409 | 1.426 | 4.371 |
| C3 | -1.648 | 1.101 | 3.492 |
| C4 | -0.768 | 0.716 | 2.457 |
| C5 | -0.962 | 0.431 | 1.143 |
| C6 | 0.340 | 0.115 | 0.665 |
| C7 | 0.750 | -0.280 | -0.688 |
| C8 | -0.190 | -0.356 | -1.714 |
| C9 | 0.193 | -0.737 | -2.994 |
| C10 | 1.523 | -1.043 | -3.250 |
| C11 | 1.945 | -1.410 | -4.641 |
| F12 | 0.973 | -2.045 | -5.307 |
| F13 | 2.264 | -0.326 | -5.362 |
| F14 | 3.018 | -2.208 | -4.645 |
| C15 | 2.471 | -0.969 | -2.234 |
| C16 | 2.086 | -0.590 | -0.957 |
| N17 | 1.231 | 0.210 | 1.627 |
| O18 | 0.543 | 0.588 | 2.764 |
| H19 | -3.029 | 2.783 | 5.850 |
| H20 | -3.323 | 1.085 | 6.233 |
| H21 | -4.336 | 1.911 | 5.047 |
| H22 | -1.896 | 0.445 | 0.613 |
| H23 | -1.226 | -0.122 | -1.520 |
| H24 | -0.540 | -0.800 | -3.784 |
| H25 | 3.502 | -1.215 | -2.439 |
| H26 | 2.812 | -0.535 | -0.160 |

Bonds of each atom but hydrogen, with their lengths:
C1: C2 1.456, H19 1.088, H20 1.088, H21 1.088
C2: C1 1.456, C3 1.207
C3: C2 1.207, C4 1.412
C4: C3 1.412, C5 1.358, O18 1.353
C5: C4 1.358, C6 1.423, H22 1.074
C6: C5 1.423, C7 1.468, N17 1.315
C7: C6 1.468, C8 1.394, C16 1.398
C8: C7 1.394, C9 1.389, H23 1.080
C9: C8 1.389, C10 1.389, H24 1.080
C10: C9 1.389, C11 1.499, C15 1.392
C11: C10 1.499, F12 1.338, F13 1.340, F14 1.337
F12: C11 1.338
F13: C11 1.340
F14: C11 1.337
C15: C10 1.392, C16 1.387, H25 1.080
C16: C7 1.398, C15 1.387, H26 1.079
N17: C6 1.315, O18 1.382
O18: C4 1.353, N17 1.382

Triple bond: C2#C3
Aromatic bonds: C4:C5, C4:O18, C5:C6, C6:N17, C7:C8, C7:C16, C8:C9, C9:C10, C10:C15, C15:C16, N17:O18

SMILES: CC#Cc1cc(-c2ccc(C(F)(F)F)cc2)no1